Calculated bonds broken and formed (isolated molecules, 298.15 K, bond dissociation enthalpies in kJ/mol, ±1.8 kJ/mol)

C=CCOOC + [H][H] -> C=CC + COO; broken C-O in C=CCOOC 224, H-H in [H][H] 435; formed C-H in C=CC 366, O-H in COO 357; ΔH 659 - 723 = -64 kJ/mol

CCOOC + OO -> COO + CCOO; broken O-O in CCOOC 160, O-O in OO 210; formed O-O in COO 184, O-O in CCOO 185; ΔH 370 - 369 = 1 kJ/mol

COCCOOC + O -> CO + COOCCO; broken C-O in COCCOOC 350, O-H in O 496; formed C-O in CO 384, O-H in COOCCO 447; ΔH 846 - 831 = 15 kJ/mol

COCOOC + C -> COC + COCO; broken O-O in COCOOC 157, C-H in C 438; formed O-C in COC 349, O-H in COCO 439; ΔH 595 - 788 = -193 kJ/mol

COOCBr + [H][H] -> CBr + COO; broken C-O in COOCBr 290, H-H in [H][H] 435; formed C-H in CBr 421, O-H in COO 357; ΔH 725 - 778 = -53 kJ/mol

COOCC(=O)O + Cl -> O=C(O)CCl + COO; broken C-O in COOCC(=O)O 263, Cl-H in Cl 431; formed C-Cl in O=C(O)CCl 317, O-H in COO 357; ΔH 694 - 674 = 20 kJ/mol